Calculated geometry and vibrations of C[C@H]1C[C@H](C(C)(C)CC(=O)/N=C/[C@@H]2C[C@@H](C(F)(F)F)[C@H]2C=O)CN1, C17H25F3N2O2 (isolated molecules, Å, at the energy minimum)

Vibrational wavenumbers, cm⁻¹: 15, 19, 29, 39, 56, 59, 66, 84, 88, 107, 130, 158, 169, 174, 199, 205, 219, 237, 243, 260, 277, 290, 300, 305, 312, 338, 349, 369, 385, 431, 465, 471, 478, 490, 518, 568, 575, 583, 611, 635, 668, 677, 724, 745, 794, 796, 828, 850, 871, 895, 904, 916, 924, 943, 952, 958, 962, 971, 979, 1008, 1012, 1028, 1033, 1039, 1064, 1073, 1079, 1080, 1095, 1103, 1144, 1146, 1154, 1172, 1175, 1198, 1200, 1210, 1212, 1229, 1237, 1246, 1254, 1264, 1283, 1305, 1308, 1310, 1325, 1330, 1330, 1343, 1368, 1384, 1386, 1396, 1400, 1406, 1416, 1417, 1428, 1429, 1446, 1476, 1484, 1486, 1493, 1499, 1503, 1506, 1514, 1517, 1524, 1692, 1753, 1774, 2926, 2962, 2965, 3027, 3031, 3038, 3040, 3047, 3051, 3060, 3069, 3092, 3093, 3100, 3104, 3106, 3106, 3109, 3109, 3114, 3114, 3119, 3134, 3165, 3525
Zero-point energy: 256.7 kcal/mol
Entropy at 298.15 K (vibrations below 60 cm^-1 counted as 60): 694.5 J/(mol K)
Rotational constants (GHz): 0.357, 0.142, 0.113

49
C[C@H]1C[C@H](C(C)(C)CC(=O)/N=C/[C@@H]2C[C@@H](C(F)(F)F)[C@H]2C=O)CN1
H -3.312 1.555 3.425
H -0.343 -0.689 3.231
C 3.281 1.211 -1.665
O 1.228 1.154 2.445
H -4.027 -1.038 0.497
N -2.543 -2.397 -0.132
H -3.989 0.068 2.770
C 1.707 2.235 -0.039
F 1.393 -1.164 -3.921
O 4.521 2.772 -2.998
F 3.408 -1.453 -3.200
H -1.542 2.355 1.301
H -0.402 -2.833 -1.726
H -3.205 -1.876 1.822
H 2.532 3.301 -1.702
C 0.366 1.495 1.665
C 2.192 2.300 -1.444
C -0.694 -1.137 0.463
F 2.956 0.198 -4.507
H -3.059 -3.268 -0.109
N 0.627 1.641 0.277
C -1.070 1.717 2.049
H 0.690 -3.431 -0.464
H 0.114 -1.071 1.190
C 2.481 -0.526 -3.483
C 2.168 0.316 -2.284
C 4.379 1.640 -2.607
C 1.299 1.573 -2.470
C -1.150 -2.583 0.268
C -1.969 -0.355 0.875
H -1.068 2.236 3.008
H -3.765 1.470 1.719
H -1.975 -1.316 3.494
C -3.068 -1.432 0.826
H -0.744 -4.357 -0.900
H 1.423 1.999 -3.463
C -3.332 0.908 2.548
C -0.354 -3.348 -0.767
C -1.918 0.429 2.205
H 0.248 1.476 -2.218
H 5.079 0.845 -2.911
H 3.753 0.787 -0.775
H -1.086 -3.105 1.236
H 1.753 -0.345 -1.525
C -1.385 -0.408 3.366
H -1.448 0.163 4.293
H -0.319 -0.749 -0.482
H -2.187 0.374 0.091
H 2.356 2.664 0.729